Calculated heats of reaction (gas phase, 298.15 K, ±0.6 kcal/mol):

reaction	type	ΔH (kcal/mol)	ΔG (kcal/mol)	log10 K
CC(C=O)CCN + methylamine, CN = CN=CC(C)CCN + water, O	imine formation with methylamine	-5.3	-3.9	2.8
CC(C=O)CCN + hydrogen cyanide, C#N = CC(CCN)C(O)C#N	addition of hydrogen cyanide to the carbonyl group	-19.3	-7.1	5.2
CC(C=O)CCN + chlorine, ClCl = NCCC(C=O)CCl + hydrogen chloride, Cl	chlorination of a saturated carbon	-28.2	-27.2	19.9
CC(C=O)CCN + methanol, CO = COC(O)C(C)CCN	addition of methanol to the carbonyl group	-10.9	1.8	-1.3
C=CC1CCCC(S(C)(=O)=O)C1 + hydrogen bromide, Br = CS(=O)(=O)C1CCCC(CCBr)C1	addition of hydrogen bromide to the C=C bond	-17.2	-5.9	4.3
C=CC1CCCC(S(C)(=O)=O)C1 + hydrogen chloride, Cl = CS(=O)(=O)C1CCCC(CCCl)C1	addition of hydrogen chloride to the C=C bond	-14.9	-3.8	2.8
C=CC1CCCC(S(C)(=O)=O)C1 + hydrogen chloride, Cl = CC(Cl)C1CCCC(S(C)(=O)=O)C1	addition of hydrogen chloride to the C=C bond	-17.3	-6.1	4.5
C=CC1CCCC(S(C)(=O)=O)C1 + hydrogen, [H][H] = CCC1CCCC(S(C)(=O)=O)C1	hydrogenation of the C=C bond	-30.0	-21.2	15.6
CC(C)(C)C(CO)CCN + chlorine, ClCl = CC(C)(C)C(Cl)(CO)CCN + hydrogen chloride, Cl	chlorination of a saturated carbon	-32.6	-30.4	22.3
CC(C)(C)C(CO)CCN + chlorine, ClCl = CC(C)(C)C(CO)C(Cl)CN + hydrogen chloride, Cl	chlorination of a saturated carbon	-31.8	-30.8	22.6
CC(C)(C)C(CO)CCN + methane, C = isobutane, CC(C)C + CC(CO)CCN	exchange of groups with methane	-1.6	-3.5	2.5
CC(C)(C)C(CO)CCN = C=C(CCN)C(C)(C)C + water, O	loss of water	5.3	-6.2	4.5
COC(=O)C1CC(C(F)(F)F)CO1 + chlorine, ClCl = COC(=O)C1CC(C(F)(F)F)C(Cl)O1 + hydrogen chloride, Cl	chlorination of a saturated carbon	-31.4	-30.5	22.3
COC(=O)C1CC(C(F)(F)F)CO1 + chlorine, ClCl = COC(=O)C1OCC(C(F)(F)F)C1Cl + hydrogen chloride, Cl	chlorination of a saturated carbon	-26.7	-25.8	18.9
COC(=O)C1CC(C(F)(F)F)CO1 + methane, C = CC1CC(C(F)(F)F)CO1 + methyl formate, COC=O	exchange of groups with methane	5.0	2.8	-2.1
COC(=O)C1CC(C(F)(F)F)CO1 + water, O = methanol, CO + O=C(O)C1CC(C(F)(F)F)CO1	hydrolysis of the C(=O)-O bond	5.3	4.1	-3.0
CCCCCN=[N+]=[N-] + chlorine, ClCl = CC(Cl)CCCN=[N+]=[N-] + hydrogen chloride, Cl	chlorination of a saturated carbon	-32.3	-31.4	23.0
CCCCCN=[N+]=[N-] + methane, C = ethane, CC + CCCCN=[N+]=[N-]	exchange of groups with methane	2.7	1.9	-1.4
CCCCCN=[N+]=[N-] + chlorine, ClCl = CCC(Cl)CCN=[N+]=[N-] + hydrogen chloride, Cl	chlorination of a saturated carbon	-32.5	-31.5	23.1
CCCCCN=[N+]=[N-] + hydrogen, [H][H] = CCCCCN + nitrogen, N#N	reduction of the azide with hydrogen	-75.4	-77.4	56.8
N#CC1CCCC1CN + water, O = NCC1CCCC1C(N)=O	addition of water to the C≡N bond	-20.0	-8.0	5.9
N#CC1CCCC1CN + chlorine, ClCl = N#CC1CC(Cl)CC1CN + hydrogen chloride, Cl	chlorination of a saturated carbon	-31.1	-30.4	22.3
N#CC1CCCC1CN + methane, C = CC1CCCC1C#N + methylamine, CN	exchange of groups with methane	4.6	2.2	-1.6
N#CC1CCCC1CN + methane, C = hydrogen cyanide, C#N + CC1CCCC1CN	exchange of groups with methane	10.8	10.0	-7.3
COC1COC([N+](=O)[O-])C1 + chlorine, ClCl = COC1COC([N+](=O)[O-])C1Cl + hydrogen chloride, Cl	chlorination of a saturated carbon	-27.2	-26.5	19.4
COC1COC([N+](=O)[O-])C1 + 3 hydrogen, [H][H] = COC1COC(N)C1 + 2 water, O	reduction of the nitro group with hydrogen	-108.2	-104.8	76.8
COC1COC([N+](=O)[O-])C1 + chlorine, ClCl = COC1CC([N+](=O)[O-])OC1Cl + hydrogen chloride, Cl	chlorination of a saturated carbon	-31.2	-30.5	22.4
C=C(C)PCOC + hydrogen bromide, Br = COCPC(C)(C)Br	addition of hydrogen bromide to the C=C bond	-17.2	-6.0	4.4
C=C(C)PCOC + water, O = COCPC(C)CO	addition of water to the C=C bond	-8.7	3.4	-2.5
C=C(C)PCOC + hydrogen chloride, Cl = COCPC(C)CCl	addition of hydrogen chloride to the C=C bond	-12.9	-2.1	1.5
C=C(C)PCOC + chlorine, ClCl = C=C(CCl)PCOC + hydrogen chloride, Cl	chlorination of a saturated carbon	-27.7	-27.1	19.9